# Computed conformers (isolated molecules, atoms numbered as in the SMILES, hydrogens last, ±0.1 kcal/mol)

## COC(=O)[C@@]1([C@H](O)[C@@H](N)c2ncno2)CCCOC1

| conformer | shape | energy above the lowest (kcal/mol) |
| --- | --- | --- |
| 1 | C1-O2-C3-O4 0°; O2-C3-C5-C6 -141°; C3-C5-C6-O7 -170°; C5-C6-O7-H24 -162°; C5-C6-C8-N9 169°; C3 on C5 axial; C6 on C5 equatorial; hydrogen bond O7-H···N9 2.01 Å | 0.00 |
| 2 | C1-O2-C3-O4 6°; O2-C3-C5-C6 124°; C3-C5-C6-O7 57°; C5-C6-O7-H24 -33°; C5-C6-C8-N9 63°; C3 on C5 axial; C6 on C5 equatorial; hydrogen bond O7-H···O4 1.88 Å | 0.16 |
| 3 | C1-O2-C3-O4 1°; O2-C3-C5-C6 -112°; C3-C5-C6-O7 -72°; C5-C6-O7-H24 48°; C5-C6-C8-N9 63°; C3 on C5 axial; C6 on C5 equatorial; hydrogen bond O7-H···O4 2.01 Å | 2.16 |
| 4 | C1-O2-C3-O4 0°; O2-C3-C5-C6 150°; C3-C5-C6-O7 63°; C5-C6-O7-H24 -51°; C5-C6-C8-N9 165°; C3 on C5 equatorial; C6 on C5 axial; hydrogen bond O7-H···O4 1.91 Å | 3.20 |
| 5 | C1-O2-C3-O4 -1°; O2-C3-C5-C6 -49°; C3-C5-C6-O7 78°; C5-C6-O7-H24 -53°; C5-C6-C8-N9 178°; C3 on C5 equatorial; C6 on C5 axial | 3.35 |

## COC(=O)C1([C@@H](O)N2CCC2)CCCCC1

| conformer | shape | energy above the lowest (kcal/mol) |
| --- | --- | --- |
| 1 | C1-O2-C3-O4 1°; O2-C3-C5-C6 116°; C3-C5-C6-O7 171°; C5-C6-O7-H21 78°; C5-C6-N8-C9 177°; C3 on C5 axial; C6 on C5 equatorial | 0.00 |
| 2 | C1-O2-C3-O4 5°; O2-C3-C5-C6 103°; C3-C5-C6-O7 -177°; C5-C6-O7-H21 60°; C5-C6-N8-C9 -77°; C3 on C5 axial; C6 on C5 equatorial | 0.09 |
| 3 | C1-O2-C3-O4 -3°; O2-C3-C5-C6 -102°; C3-C5-C6-O7 49°; C5-C6-O7-H21 66°; C5-C6-N8-C9 -179°; C3 on C5 axial; C6 on C5 equatorial | 1.09 |
| 4 | C1-O2-C3-O4 -1°; O2-C3-C5-C6 -132°; C3-C5-C6-O7 -59°; C5-C6-O7-H21 41°; C5-C6-N8-C9 -78°; hydrogen bond O7-H···O4 1.91 Å | 2.00 |
| 5 | C1-O2-C3-O4 0°; O2-C3-C5-C6 -114°; C3-C5-C6-O7 -65°; C5-C6-O7-H21 39°; C5-C6-N8-C9 -82°; hydrogen bond O7-H···O4 1.99 Å | 2.95 |